# Proton affinities, calculated (isolated molecules, 298.15 K, ±2 kJ/mol)

## CC#CC(CBr)(OC)OC

{"ion_formed": "CC#CC(CBr)(OC)[OH+]C", "atom": "O", "proton_affinity_kj_per_mol": 835.7}

## CC#CCC(F)(OC)OC

{"ion_formed": "CC#CCC(F)(OC)[OH+]C", "atom": "O", "proton_affinity_kj_per_mol": 815.6}

## CC#CCC(OC)OC

{"ion_formed": "CC#CCC(OC)[OH+]C", "atom": "O", "proton_affinity_kj_per_mol": 845.8}